# Isomers of C14H23NO3, computed (gas phase, 298.15 K, machine-learned potential, ±0.3 kcal/mol)

isomer	enthalpy above the lowest of these (kcal/mol)
COC(=O)[C@H]1CC[C@H](NC(C)=O)[C@H]2CCCC[C@@H]21	0.0
COC(=O)[C@H]1CC[C@H](NC(C)=O)[C@@H]2CCCC[C@@H]21	2.3
COC(=O)[C@H]1CC[C@@H](NC(C)=O)[C@H]2CCCC[C@H]21	6.2
COC(=O)[C@H]1CC[C@H](NC(C)=O)[C@@H]2CCCC[C@H]21	8.4